## Tautomers (calculated, isolated molecules, 298.15 K, ±0.016 to 0.04 eV)

| tautomer A | tautomer B | ΔH (A to B) (eV) | ΔG (A to B) (eV) |
| --- | --- | --- | --- |
| C#CC1OC(F)=NC1=O | C#Cc1oc(F)nc1O | 0.168 | 0.171 |
| C#Cc1ocnc1CNC1CNCC(O)C1=C(C)O | C#Cc1ocnc1CNC1CNCC(O)C1C(C)=O | -0.577 | -0.546 |
| C#Cc1ocnc1CNC1CNCC(O)C1C(=C)O | C#Cc1ocnc1CNC1CNCC(O)C1C(C)=O | -0.690 | -0.688 |
| C#CC1ON=CC1=O | C#Cc1oncc1O | -0.456 | -0.443 |
| C#Cc1snnc1N(C)C(NC(=C)O)C(F)F | C#Cc1snnc1N(C)C(NC(C)=O)C(F)F | -1.153 | -1.195 |
| C#Cc1snnc1N(C)C(N=C(C)O)C(F)F | C#Cc1snnc1N(C)C(NC(C)=O)C(F)F | -0.532 | -0.590 |
| C#Cn1cc(N=C(O)c2ncn(CBr)n2)c(C(O)=CC(F)(F)F)c1 | C#Cn1cc(NC(=O)c2ncn(CBr)n2)c(C(=O)CC(F)(F)F)c1 | -1.040 | -1.041 |
| C#Cn1cc(NC(=O)c2ncn(CBr)n2)c(C(O)=CC(F)(F)F)c1 | C#Cn1cc(NC(=O)c2ncn(CBr)n2)c(C(=O)CC(F)(F)F)c1 | -0.538 | -0.534 |
| C#Cn1cc(N=C(O)c2ncn(CBr)n2)c(C(=O)CC(F)(F)F)c1 | C#Cn1cc(NC(=O)c2ncn(CBr)n2)c(C(=O)CC(F)(F)F)c1 | -0.598 | -0.606 |
| C#Cn1ncc(=O)[nH]1 | C#Cn1ncc(O)n1 | -0.488 | -0.479 |
| C#Cn1[nH][nH]c(=O)c1=N | C#Cn1nnc(O)c1N | -0.684 | -0.680 |
| C#Cn1[nH]nc(O)c1=N | C#Cn1nnc(O)c1N | -0.522 | -0.551 |
| C(#CC1CCC(C=Cc2ccsc2)CC1)c1cn[nH]n1 | C(#CC1CCC(C=Cc2ccsc2)CC1)c1cnn[nH]1 | 0.114 | 0.112 |
| C(#CC1CCC(C=Cc2ccsc2)CC1)c1c[nH]nn1 | C(#CC1CCC(C=Cc2ccsc2)CC1)c1cnn[nH]1 | -0.038 | -0.039 |
| C(#CC1CCCC1)c1cccc2n[nH]cc12 | C(#CC1CCCC1)c1cccc2[nH]ncc12 | -0.181 | -0.178 |
| C(#CN1CCCSC1)c1cncc2c[nH]nc12 | C(#CN1CCCSC1)c1cncc2cn[nH]c12 | -0.258 | -0.268 |
| C(#CN1CCCSC1)c1c[nH]cc2cnnc1-2 | C(#CN1CCCSC1)c1cncc2cn[nH]c12 | -0.973 | -0.966 |
| C(#Cc1cccc2[nH]cnc12)COc1cnccn1 | C(#Cc1cccc2nc[nH]c12)COc1cnccn1 | -0.157 | -0.138 |